**Calculated conformers (gas phase, atoms numbered as in the SMILES, hydrogens last, ±0.004 eV)**

**CS(=O)(=O)CCc1ccccc1**

| conformer | shape | energy above the lowest (eV) |
| --- | --- | --- |
| 1 | C1-S2-C5-C6 83°; S2-C5-C6-C7 -67°; C5-C6-C7-C8 109° | 0.000 |
| 2 | C1-S2-C5-C6 -180°; S2-C5-C6-C7 -180°; C5-C6-C7-C8 89° | 0.035 |
| 3 | C1-S2-C5-C6 -68°; S2-C5-C6-C7 -178°; C5-C6-C7-C8 87° | 0.054 |
| 4 | C1-S2-C5-C6 177°; S2-C5-C6-C7 88°; C5-C6-C7-C8 83° | 0.122 |
| 5 | C1-S2-C5-C6 72°; S2-C5-C6-C7 101°; C5-C6-C7-C8 90° | 0.143 |

**CS(=O)(=O)CCc1ccco1**

| conformer | shape | energy above the lowest (eV) |
| --- | --- | --- |
| 1 | C1-S2-C5-C6 79°; S2-C5-C6-C7 -68°; C5-C6-C7-C8 122° | 0.000 |
| 2 | C1-S2-C5-C6 -179°; S2-C5-C6-C7 -178°; C5-C6-C7-C8 118° | 0.057 |
| 3 | C1-S2-C5-C6 71°; S2-C5-C6-C7 178°; C5-C6-C7-C8 -114° | 0.068 |
| 4 | C1-S2-C5-C6 -70°; S2-C5-C6-C7 -176°; C5-C6-C7-C8 -120° | 0.085 |

**CS(=O)(=O)OCCC(F)(F)F**

| conformer | shape | energy above the lowest (eV) |
| --- | --- | --- |
| 1 | C1-S2-O5-C6 -171°; S2-O5-C6-C7 93°; O5-C6-C7-C8 65°; C6-C7-C8-F9 -68° | 0.000 |
| 2 | C1-S2-O5-C6 -154°; S2-O5-C6-C7 -71°; O5-C6-C7-C8 -170°; C6-C7-C8-F9 61° | 0.005 |
| 3 | C1-S2-O5-C6 -178°; S2-O5-C6-C7 -91°; O5-C6-C7-C8 -173°; C6-C7-C8-F9 60° | 0.006 |
| 4 | C1-S2-O5-C6 180°; S2-O5-C6-C7 -180°; O5-C6-C7-C8 180°; C6-C7-C8-F9 61° | 0.012 |
| 5 | C1-S2-O5-C6 -172°; S2-O5-C6-C7 -177°; O5-C6-C7-C8 -71°; C6-C7-C8-F9 -175° | 0.017 |

**C[S@@](=O)CCC=O**

| conformer | shape | energy above the lowest (eV) |
| --- | --- | --- |
| 1 | C1-S2-C4-C5 -68°; S2-C4-C5-C6 101°; C4-C5-C6-O7 -1° | 0.000 |
| 2 | C1-S2-C4-C5 -172°; S2-C4-C5-C6 179°; C4-C5-C6-O7 2° | 0.008 |
| 3 | C1-S2-C4-C5 -175°; S2-C4-C5-C6 -79°; C4-C5-C6-O7 -6° | 0.014 |
| 4 | C1-S2-C4-C5 -70°; S2-C4-C5-C6 -161°; C4-C5-C6-O7 0° | 0.036 |